Conformers, computed (isolated molecules, atoms numbered as in the SMILES, hydrogens last, ±0.1 kcal/mol)

COC(=O)c1cncc2c1C[C@H](S(=O)(=O)[C@H]1CCCN1)NCS2

conformer: shape | ΔE (kcal/mol)
- 1: C1-O2-C3-O4 4°; O2-C3-C5-C6 -35°; C11-C12-S13-O14 -69°; C12-S13-C16-C17 -175° | 0.00
- 2: C1-O2-C3-O4 -1°; O2-C3-C5-C6 -33°; C11-C12-S13-O14 32°; C12-S13-C16-C17 -62° | 1.25
- 3: C1-O2-C3-O4 1°; O2-C3-C5-C6 40°; C11-C12-S13-O14 -174°; C12-S13-C16-C17 -159°; hydrogen bond N20-H···O4 2.28 Å | 2.64
- 4: C1-O2-C3-O4 -1°; O2-C3-C5-C6 -25°; C11-C12-S13-O14 -39°; C12-S13-C16-C17 61° | 3.41
- 5: C1-O2-C3-O4 -2°; O2-C3-C5-C6 140°; C11-C12-S13-O14 -34°; C12-S13-C16-C17 -178° | 4.45

COC(=O)c1cnccc1O[C@H](B(O)OC#N)C(C)=O

- 1: C1-O2-C3-O4 -1°; O2-C3-C5-C6 -22°; C9-C10-O11-C12 -30°; C10-O11-C12-B13 -143°; O11-C12-B13-O14 14°; hydrogen bond O14-H···O4 1.87 Å | 0.00
- 2: C1-O2-C3-O4 -2°; O2-C3-C5-C6 -36°; C9-C10-O11-C12 -44°; C10-O11-C12-B13 -71°; O11-C12-B13-O14 -23°; hydrogen bond O14-H···O4 1.78 Å | 1.00
- 3: C1-O2-C3-O4 -2°; O2-C3-C5-C6 -38°; C9-C10-O11-C12 -43°; C10-O11-C12-B13 -66°; O11-C12-B13-O14 -27°; hydrogen bond O14-H···O4 1.79 Å | 1.08
- 4: C1-O2-C3-O4 0°; O2-C3-C5-C6 -161°; C9-C10-O11-C12 8°; C10-O11-C12-B13 58°; O11-C12-B13-O14 -156°; hydrogen bond O14-H···O20 1.89 Å | 3.84
- 5: C1-O2-C3-O4 -1°; O2-C3-C5-C6 -20°; C9-C10-O11-C12 -4°; C10-O11-C12-B13 -164°; O11-C12-B13-O14 -105° | 7.21

COC(=O)c1cnccc1O[C@H](C)C(=O)OC

- 1: C1-O2-C3-O4 -1°; O2-C3-C5-C6 154°; C9-C10-O11-C12 2°; C10-O11-C12-C13 -174°; O11-C12-C14-O15 -151° | 0.00
- 2: C1-O2-C3-O4 -1°; O2-C3-C5-C6 -27°; C9-C10-O11-C12 1°; C10-O11-C12-C13 -172°; O11-C12-C14-O15 23° | 0.31
- 3: C1-O2-C3-O4 0°; O2-C3-C5-C6 -165°; C9-C10-O11-C12 3°; C10-O11-C12-C13 -173°; O11-C12-C14-O15 26° | 0.53
- 4: C1-O2-C3-O4 -1°; O2-C3-C5-C6 -24°; C9-C10-O11-C12 -100°; C10-O11-C12-C13 -160°; O11-C12-C14-O15 14° | 0.62
- 5: C1-O2-C3-O4 0°; O2-C3-C5-C6 2°; C9-C10-O11-C12 -114°; C10-O11-C12-C13 -162°; O11-C12-C14-O15 -161° | 1.89

COC(=O)c1cncnc1C(C)C

- 1: C1-O2-C3-O4 1°; O2-C3-C5-C6 23°; N9-C10-C11-C12 -39° | 0.00
- 2: C1-O2-C3-O4 2°; O2-C3-C5-C6 27°; N9-C10-C11-C12 81° | 0.03
- 3: C1-O2-C3-O4 1°; O2-C3-C5-C6 -149°; N9-C10-C11-C12 -43° | 0.91
- 4: C1-O2-C3-O4 -1°; O2-C3-C5-C6 151°; N9-C10-C11-C12 107° | 1.54

COC(=O)c1cncnc1Cn1cc([N+](=O)[O-])nn1

- 1: C1-O2-C3-O4 0°; O2-C3-C5-C6 -9°; N9-C10-C11-N12 13°; C10-C11-N12-C13 -82°; C13-C14-N15-O16 -1° | 0.00
- 2: C1-O2-C3-O4 0°; O2-C3-C5-C6 17°; N9-C10-C11-N12 -118°; C10-C11-N12-C13 -131°; C13-C14-N15-O16 -1° | 0.12
- 3: C1-O2-C3-O4 -1°; O2-C3-C5-C6 -13°; N9-C10-C11-N12 -87°; C10-C11-N12-C13 -80°; C13-C14-N15-O16 1° | 0.71
- 4: C1-O2-C3-O4 -3°; O2-C3-C5-C6 35°; N9-C10-C11-N12 -91°; C10-C11-N12-C13 96°; C13-C14-N15-O16 -1° | 0.93
- 5: C1-O2-C3-O4 1°; O2-C3-C5-C6 163°; N9-C10-C11-N12 -94°; C10-C11-N12-C13 49°; C13-C14-N15-O16 -179° | 1.01

COC(=O)c1cnnc(C(N)=O)c1

- 1: C1-O2-C3-O4 0°; O2-C3-C5-C6 -179°; N8-C9-C10-N11 0°; C9-C10-N11-H18 -180° | 0.00
- 2: C1-O2-C3-O4 0°; O2-C3-C5-C6 0°; N8-C9-C10-N11 -1°; C9-C10-N11-H18 1° | 0.35